Calculated bonds broken and formed (isolated molecules, 298.15 K, bond dissociation enthalpies in kJ/mol, ±2 kJ/mol)

CC(=O)CC(N)(O)CF + ClCl (chlorine) -> NC(O)(Cl)CF + CC(=O)CCl; broken C-C in CC(=O)CC(N)(O)CF 342.9, Cl-Cl in ClCl (chlorine) 242.0; formed C-Cl in NC(O)(Cl)CF 344.2, C-Cl in CC(=O)CCl 318.9; ΔH 584.9 - 663.1 = -78.2 kJ/mol

NC(=O)c1cnccc1O + Br (hydrogen bromide) -> NC(=O)c1cnccc1Br + O (water); broken C-O in NC(=O)c1cnccc1O 497.5, Br-H in Br (hydrogen bromide) 364.7; formed C-Br in NC(=O)c1cnccc1Br 321.4, O-H in O (water) 496.4; ΔH 862.2 - 817.8 = 44.4 kJ/mol

CC(=O)Nc1cccc2c1nnn2C(C)(C)C + CCl (chloromethane) -> C (methane) + CC(=O)Nc1ccc(Cl)c2c1nnn2C(C)(C)C; broken H-C in CC(=O)Nc1cccc2c1nnn2C(C)(C)C 475.0, C-Cl in CCl (chloromethane) 349.7; formed H-C in C (methane) 438.0, C-Cl in CC(=O)Nc1ccc(Cl)c2c1nnn2C(C)(C)C 388.1; ΔH 824.7 - 826.1 = -1.4 kJ/mol